Computed conformers of CP(C)c1cnsc1 (gas phase, atoms numbered as in the SMILES, hydrogens last, from a machine-learned potential, ±0.1 kcal/mol):

conformer,shape,relative energy (kcal/mol)
1,C1-P2-C4-C5 -51°,0.00
2,C1-P2-C4-C5 77°,0.24